## Computed tautomers (isolated molecules, 298.15 K, ±0.3 kcal/mol)

tautomer A: tautomer B; ΔH (A to B) (kcal/mol); ΔG (A to B) (kcal/mol); B at equilibrium (%)
- C=C1NC=CN1C(F)F: Cc1nccn1C(F)F; -24.3; -24.0; >99
- N=CC(O)OCN: NCOC(=O)CN; -21.6; -22.3; >99
- NC=C(O)OCN: NCOC(=O)CN; -25.9; -26.5; >99
- CC(C)(C)C=CC#CO: CC(C)(C)C=CC=C=O; -31.2; -29.8; >99
- O=C1CC1=C(O)O: O=C(O)C1CC1=O; -28.1; -27.6; >99
- O=C(O)C1=C(O)C1: O=C(O)C1CC1=O; -21.4; -20.9; >99
- OC1=CC1=C(O)O: O=C(O)C1CC1=O; -58.2; -57.5; >99
- O=C(O)C1C=C1O: O=C(O)C1CC1=O; -20.6; -20.2; >99
- C#CC=C(S)C#C: C#CCC(=S)C#C; 6.4; 6.2; <1
- C#CC(N)CC(=C)O: C#CC(N)CC(C)=O; -9.6; -10.9; >99
- C#CC(N)C=C(C)O: C#CC(N)CC(C)=O; -7.4; -8.3; >99
- CCOC(O)=NCOC: CCOC(=O)NCOC; -18.0; -18.4; >99
- CCOc1c[nH]nn1: CCOc1cnn[nH]1; 1.6; 1.7; 6
- CCOc1cn[nH]n1: CCOc1cnn[nH]1; 5.9; 5.9; <1